Conformers (calculated, isolated molecules, atoms numbered as in the SMILES, hydrogens last, ±0.4 kJ/mol)

N#CN(N)[C@H]1[C@](O)([C@@H](c2ccns2)[N+](=O)[O-])CO[C@@]1(Br)B(O)O

conformer: shape | relative energy (kJ/mol)
1: C2-N3-N4-H24 -53°; C2-N3-C5-C6 73°; C5-C6-O7-H27 -175°; C5-C6-C8-C9 70°; C6-C8-C9-C10 -111°; hydrogen bond O7-H···O16 2.03 Å; hydrogen bond O23-H···O18 2.23 Å | 0.0
2: C2-N3-N4-H24 -71°; C2-N3-C5-C6 -55°; C5-C6-O7-H27 174°; C5-C6-C8-C9 68°; C6-C8-C9-C10 -136°; hydrogen bond O7-H···O15 2.03 Å | 1.3
3: C2-N3-N4-H24 -90°; C2-N3-C5-C6 -84°; C5-C6-O7-H27 -32°; C5-C6-C8-C9 -47°; C6-C8-C9-C10 85° | 1.7
4: C2-N3-N4-H24 145°; C2-N3-C5-C6 -69°; C5-C6-O7-H27 -13°; C5-C6-C8-C9 50°; C6-C8-C9-C10 -123° | 24.2
5: C2-N3-N4-H24 -55°; C2-N3-C5-C6 65°; C5-C6-O7-H27 -76°; C5-C6-C8-C9 71°; C6-C8-C9-C10 74° | 24.9

CNC(=O)Nc1ccncc1

1: C1-N2-C3-O4 7°; N2-C3-N5-C6 179°; C3-N5-C6-C7 171° | 0.0
2: C1-N2-C3-O4 8°; N2-C3-N5-C6 -9°; C3-N5-C6-C7 154° | 3.5
3: C1-N2-C3-O4 -180°; N2-C3-N5-C6 -180°; C3-N5-C6-C7 -1° | 4.0
4: C1-N2-C3-O4 -150°; N2-C3-N5-C6 45°; C3-N5-C6-C7 -177° | 16.2

C[S@](=O)Cc1cccc([S@](C)=O)c1

1: C1-S2-C4-C5 58°; S2-C4-C5-C6 -108°; C8-C9-S10-C11 108° | 0.0
2: C1-S2-C4-C5 57°; S2-C4-C5-C6 73°; C8-C9-S10-C11 -74° | 3.2
3: C1-S2-C4-C5 -70°; S2-C4-C5-C6 -74°; C8-C9-S10-C11 -81° | 6.5
4: C1-S2-C4-C5 54°; S2-C4-C5-C6 68°; C8-C9-S10-C11 101° | 6.5
5: C1-S2-C4-C5 -178°; S2-C4-C5-C6 -71°; C8-C9-S10-C11 -76° | 7.6

C[S@@](=O)Cc1cccc([S@](C)=O)c1

1: C1-S2-C4-C5 -55°; S2-C4-C5-C6 -70°; C8-C9-S10-C11 -79° | 0.0
2: C1-S2-C4-C5 -176°; S2-C4-C5-C6 -105°; C8-C9-S10-C11 108° | 1.5
3: C1-S2-C4-C5 -54°; S2-C4-C5-C6 111°; C8-C9-S10-C11 110° | 2.7
4: C1-S2-C4-C5 -62°; S2-C4-C5-C6 103°; C8-C9-S10-C11 -99° | 4.1
5: C1-S2-C4-C5 180°; S2-C4-C5-C6 75°; C8-C9-S10-C11 -77° | 4.2